**Proton affinities of CSCOc1cccc(Cl)c1, calculated (isolated molecules, 298.15 K, from a machine-learned potential, ±2 kJ/mol)**

{"ion_formed": "C[SH+]COc1cccc(Cl)c1", "atom": "S", "proton_affinity_kj_per_mol": 828}
{"ion_formed": "CSC[OH+]c1cccc(Cl)c1", "atom": "O", "proton_affinity_kj_per_mol": 791}